**Reaction enthalpies from bond strengths (computed, isolated molecules, 298.15 K, bond dissociation enthalpies in kcal/mol, machine-learned potential, ±0.6 kcal/mol)**

CC(=O)Nc1ccc(Br)c(CN)c1 + CCl (chloromethane) → C (methane) + CC(=O)Nc1cc(Cl)c(Br)c(CN)c1; broken H-C in CC(=O)Nc1ccc(Br)c(CN)c1 113.6, C-Cl in CCl (chloromethane) 83.6; formed H-C in C (methane) 104.7, C-Cl in CC(=O)Nc1cc(Cl)c(Br)c(CN)c1 95.5; ΔH 197.2 - 200.2 = -3.0 kcal/mol

CC(=O)Nc1ccc(C(C)=O)c(C(C)=O)c1 + N (ammonia) → CC(N)=O (acetamide) + CC(=O)c1ccc(N)cc1C(C)=O; broken C-N in CC(=O)Nc1ccc(C(C)=O)c(C(C)=O)c1 84.3, N-H in N (ammonia) 107.2; formed C-N in CC(N)=O (acetamide) 98.0, N-H in CC(=O)c1ccc(N)cc1C(C)=O 93.2; ΔH 191.5 - 191.2 = 0.3 kcal/mol

CC(=O)Nc1ccc(C)cc1Cl + Br (hydrogen bromide) → Cc1ccc(Br)c(Cl)c1 + CC(N)=O (acetamide); broken C-N in CC(=O)Nc1ccc(C)cc1Cl 112.4, Br-H in Br (hydrogen bromide) 87.2; formed C-Br in Cc1ccc(Br)c(Cl)c1 82.0, N-H in CC(N)=O (acetamide) 111.6; ΔH 199.6 - 193.6 = 6.0 kcal/mol

CC(=O)Nc1ccc(N(C)C)cc1NC(C)=O + Cl (hydrogen chloride) → CC(=O)Nc1ccc(N(C)C)cc1Cl + CC(N)=O (acetamide); broken C-N in CC(=O)Nc1ccc(N(C)C)cc1NC(C)=O 112.6, Cl-H in Cl (hydrogen chloride) 103.0; formed C-Cl in CC(=O)Nc1ccc(N(C)C)cc1Cl 98.2, N-H in CC(N)=O (acetamide) 111.6; ΔH 215.6 - 209.8 = 5.8 kcal/mol